Conformers (computed, isolated molecules, atoms numbered as in the SMILES, hydrogens last, ±0.1 kcal/mol)

**c1ccc(CCCC2CCCCCC2)cc1**

conformer,shape,relative energy (kcal/mol)
1,C3-C4-C5-C6 71°; C4-C5-C6-C7 59°; C5-C6-C7-C8 60°; C6-C7-C8-C9 -177°,0.00
2,C3-C4-C5-C6 104°; C4-C5-C6-C7 -62°; C5-C6-C7-C8 175°; C6-C7-C8-C9 -62°,0.18
3,C3-C4-C5-C6 70°; C4-C5-C6-C7 59°; C5-C6-C7-C8 61°; C6-C7-C8-C9 65°,0.51
4,C3-C4-C5-C6 114°; C4-C5-C6-C7 -67°; C5-C6-C7-C8 79°; C6-C7-C8-C9 68°,0.57
5,C3-C4-C5-C6 105°; C4-C5-C6-C7 -64°; C5-C6-C7-C8 -173°; C6-C7-C8-C9 171°,0.79

**c1ccc(CCC[C@@H]2CCCCO2)cc1**

conformer,shape,relative energy (kcal/mol)
1,C3-C4-C5-C6 -98°; C4-C5-C6-C7 179°; C5-C6-C7-C8 57°; C6-C7-C8-C9 173°; C7 on C8 equatorial,0.00
2,C3-C4-C5-C6 -76°; C4-C5-C6-C7 -66°; C5-C6-C7-C8 -175°; C6-C7-C8-C9 -67°; C7 on C8 equatorial,0.42
3,C3-C4-C5-C6 92°; C4-C5-C6-C7 178°; C5-C6-C7-C8 64°; C6-C7-C8-C9 48°; C7 on C8 equatorial,1.49
4,C3-C4-C5-C6 -134°; C4-C5-C6-C7 82°; C5-C6-C7-C8 -58°; C6-C7-C8-C9 -154°; C7 on C8 equatorial,1.73
5,C3-C4-C5-C6 92°; C4-C5-C6-C7 -178°; C5-C6-C7-C8 96°; C6-C7-C8-C9 -60°; C7 on C8 equatorial,2.21